**Geometry of C#CC[C@@](C)(CC#Cc1nc[nH]n1)[C@@]1(NC[C@@H]2CCCS2)C[C@@H]1Cl, C18H23ClN4S (calculated, gas phase, Å, at the energy minimum)**

Rotational constants (GHz): 0.211, 0.154, 0.116

47
C#CC[C@@](C)(CC#Cc1nc[nH]n1)[C@@]1(NC[C@@H]2CCCS2)C[C@@H]1Cl
Cl -1.5440 0.6481 -2.5698
H 2.0720 1.0002 -3.1507
H 3.5933 1.1549 -0.9993
H 1.1799 -0.4610 1.3054
S -0.4406 3.4884 1.9780
H 3.4184 -1.8455 -1.2739
C 1.4944 -1.1338 0.5056
H -2.4693 0.4909 2.4051
C -0.5566 -2.6260 -0.3069
H 3.0004 -0.7605 -2.5891
H 0.8266 2.2594 -2.7200
H -3.2689 2.6082 1.3936
C 2.6006 -1.2796 -1.7192
H -2.4761 4.7521 2.1770
C 0.9641 0.6441 -1.2195
H -4.4396 -4.8249 -0.8090
H -0.8866 0.0825 0.5156
H -1.6860 1.5635 0.0303
C 3.1895 0.5892 -0.1565
C -0.7161 1.6747 1.9395
N -2.7323 -3.7560 -0.0957
H 2.3004 -1.7499 0.9077
C 0.3773 -1.9813 0.1044
H 5.9447 -1.3037 1.4938
H -3.8129 2.6198 3.0714
C -2.9311 2.6268 2.4304
N -2.9000 -4.3179 -2.1954
H -1.8064 1.3847 3.7747
H 0.1331 1.2122 2.4424
H 0.3670 2.4792 -0.5553
N 0.4247 1.5291 -0.2254
C 1.1864 1.2491 -2.5860
H -3.2212 -4.6803 -3.0741
C -1.6577 -3.3517 -0.8385
C -2.0172 1.4378 2.7056
H -1.9842 4.0729 3.7362
H 1.8464 -1.9922 -2.0477
H 0.3105 -0.7884 -2.8154
C 5.1597 -0.7685 1.0205
C -3.4871 -4.3583 -0.9879
C 0.1411 0.1942 -2.4084
H 2.7688 1.3119 0.5432
C -0.7861 1.1676 0.5067
C -2.0834 3.8670 2.6713
N -1.7184 -3.6736 -2.1261
C 2.0474 -0.3103 -0.6759
C 4.2751 -0.1453 0.4874